Bond dissociation enthalpies, computed (isolated molecules, 298.15 K, ±2 kJ/mol)

**O=C(O)CCSCBr**

{"bond": "C-O", "radicals_formed": "O=[C]CCSCBr + [OH]", "bond_dissociation_enthalpy_kj_per_mol": 459.3}
{"bond": "C-C", "radicals_formed": "O=[C]O + [CH2]CSCBr", "bond_dissociation_enthalpy_kj_per_mol": 382.0}
{"bond": "C-C", "radicals_formed": "[CH2]C(=O)O + [CH2]SCBr", "bond_dissociation_enthalpy_kj_per_mol": 333.5}
{"bond": "C-S", "radicals_formed": "[CH2]CC(=O)O + [S]CBr", "bond_dissociation_enthalpy_kj_per_mol": 315.1}
{"bond": "C-S", "radicals_formed": "O=C(O)CC[S] + [CH2]Br", "bond_dissociation_enthalpy_kj_per_mol": 305.3}
{"bond": "C-Br", "radicals_formed": "[CH2]SCCC(=O)O + [Br]", "bond_dissociation_enthalpy_kj_per_mol": 262.0}
{"bond": "O-H", "radicals_formed": "[O]C(=O)CCSCBr + [H]", "bond_dissociation_enthalpy_kj_per_mol": 462.0}
{"bond": "C-H", "radicals_formed": "O=C(O)[CH]CSCBr + [H]", "bond_dissociation_enthalpy_kj_per_mol": 388.5}
{"bond": "C-H", "radicals_formed": "O=C(O)C[CH]SCBr + [H]", "bond_dissociation_enthalpy_kj_per_mol": 392.6}
{"bond": "C-H", "radicals_formed": "O=C(O)CCS[CH]Br + [H]", "bond_dissociation_enthalpy_kj_per_mol": 386.8}

**O=C(O)CCSCCCO**

{"bond": "C-O", "radicals_formed": "O=[C]CCSCCCO + [OH]", "bond_dissociation_enthalpy_kj_per_mol": 461.8}
{"bond": "C-C", "radicals_formed": "O=[C]O + [CH2]CSCCCO", "bond_dissociation_enthalpy_kj_per_mol": 388.8}
{"bond": "C-C", "radicals_formed": "[CH2]C(=O)O + [CH2]SCCCO", "bond_dissociation_enthalpy_kj_per_mol": 332.2}
{"bond": "C-S", "radicals_formed": "[CH2]CC(=O)O + OCCC[S]", "bond_dissociation_enthalpy_kj_per_mol": 309.4}
{"bond": "C-S", "radicals_formed": "O=C(O)CC[S] + [CH2]CCO", "bond_dissociation_enthalpy_kj_per_mol": 314.8}
{"bond": "C-C", "radicals_formed": "[CH2]SCCC(=O)O + [CH2]CO", "bond_dissociation_enthalpy_kj_per_mol": 349.4}
{"bond": "C-C", "radicals_formed": "[CH2]CSCCC(=O)O + [CH2]O", "bond_dissociation_enthalpy_kj_per_mol": 365.0}
{"bond": "C-O", "radicals_formed": "[CH2]CCSCCC(=O)O + [OH]", "bond_dissociation_enthalpy_kj_per_mol": 401.0}
{"bond": "O-H", "radicals_formed": "[O]C(=O)CCSCCCO + [H]", "bond_dissociation_enthalpy_kj_per_mol": 457.4}
{"bond": "C-H", "radicals_formed": "O=C(O)[CH]CSCCCO + [H]", "bond_dissociation_enthalpy_kj_per_mol": 391.6}
{"bond": "C-H", "radicals_formed": "O=C(O)C[CH]SCCCO + [H]", "bond_dissociation_enthalpy_kj_per_mol": 390.9}
{"bond": "C-H", "radicals_formed": "O=C(O)CCS[CH]CCO + [H]", "bond_dissociation_enthalpy_kj_per_mol": 386.8}
{"bond": "C-H", "radicals_formed": "O=C(O)CCSC[CH]CO + [H]", "bond_dissociation_enthalpy_kj_per_mol": 413.6}
{"bond": "C-H", "radicals_formed": "O=C(O)CCSCC[CH]O + [H]", "bond_dissociation_enthalpy_kj_per_mol": 398.3}
{"bond": "O-H", "radicals_formed": "[O]CCCSCCC(=O)O + [H]", "bond_dissociation_enthalpy_kj_per_mol": 440.5}

**O=C(O)CCSCc1cccs1**

{"bond": "C-O", "radicals_formed": "O=[C]CCSCc1cccs1 + [OH]", "bond_dissociation_enthalpy_kj_per_mol": 458.4}
{"bond": "C-C", "radicals_formed": "O=[C]O + [CH2]CSCc1cccs1", "bond_dissociation_enthalpy_kj_per_mol": 384.7}
{"bond": "C-C", "radicals_formed": "[CH2]C(=O)O + [CH2]SCc1cccs1", "bond_dissociation_enthalpy_kj_per_mol": 333.4}
{"bond": "C-S", "radicals_formed": "[CH2]CC(=O)O + [S]Cc1cccs1", "bond_dissociation_enthalpy_kj_per_mol": 319.2}
{"bond": "C-S", "radicals_formed": "O=C(O)CC[S] + [CH2]c1cccs1", "bond_dissociation_enthalpy_kj_per_mol": 252.0}
{"bond": "C-C", "radicals_formed": "[CH2]SCCC(=O)O + [c]1cccs1", "bond_dissociation_enthalpy_kj_per_mol": 425.0}
{"bond": "O-H", "radicals_formed": "[O]C(=O)CCSCc1cccs1 + [H]", "bond_dissociation_enthalpy_kj_per_mol": 460.0}
{"bond": "C-H", "radicals_formed": "O=C(O)[CH]CSCc1cccs1 + [H]", "bond_dissociation_enthalpy_kj_per_mol": 389.9}
{"bond": "C-H", "radicals_formed": "O=C(O)C[CH]SCc1cccs1 + [H]", "bond_dissociation_enthalpy_kj_per_mol": 394.7}
{"bond": "C-H", "radicals_formed": "O=C(O)CCS[CH]c1cccs1 + [H]", "bond_dissociation_enthalpy_kj_per_mol": 349.5}
{"bond": "C-H", "radicals_formed": "O=C(O)CCSCc1[c]ccs1 + [H]", "bond_dissociation_enthalpy_kj_per_mol": 485.7}
{"bond": "C-H", "radicals_formed": "O=C(O)CCSCc1c[c]cs1 + [H]", "bond_dissociation_enthalpy_kj_per_mol": 482.4}
{"bond": "C-H", "radicals_formed": "O=C(O)CCSCc1cc[c]s1 + [H]", "bond_dissociation_enthalpy_kj_per_mol": 491.2}

**O=C(O)CSCC(=O)O**

{"bond": "C-O", "radicals_formed": "O=[C]CSCC(=O)O + [OH]", "bond_dissociation_enthalpy_kj_per_mol": 455.9}
{"bond": "C-C", "radicals_formed": "O=[C]O + [CH2]SCC(=O)O", "bond_dissociation_enthalpy_kj_per_mol": 355.1}
{"bond": "C-S", "radicals_formed": "[CH2]C(=O)O + O=C(O)C[S]", "bond_dissociation_enthalpy_kj_per_mol": 294.0}
{"bond": "O-H", "radicals_formed": "[O]C(=O)CSCC(=O)O + [H]", "bond_dissociation_enthalpy_kj_per_mol": 457.7}
{"bond": "C-H", "radicals_formed": "O=C(O)[CH]SCC(=O)O + [H]", "bond_dissociation_enthalpy_kj_per_mol": 361.5}